Enthalpies of isomers (computed, gas phase, 298.15 K, machine-learned potential, ±0.2 kcal/mol):

**C7H11F2OP**

isomer: ΔH relative to the lowest isomer listed (kcal/mol)
- CP(C)/C=C/[C@@H](C=O)C(F)F: 0.0
- CP(C)/C=C\[C@@H](C=O)C(F)F: 0.1

**C12H13F**

- C/C=C/[C@@H]1C[C@H]1c1ccc(F)cc1: 0.0
- C/C=C/[C@@H]1C[C@@H]1c1ccc(F)cc1: 0.2
- C/C=C\[C@@H]1C[C@H]1c1ccc(F)cc1: 0.3
- C/C=C\[C@@H]1C[C@@H]1c1ccc(F)cc1: 1.3